## Conformers (calculated, gas phase, atoms numbered as in the SMILES, hydrogens last, from a machine-learned potential, ±0.1 kcal/mol)

### C#CCC/N=C(\CP(C)C)OC

conformer,shape,relative energy (kcal/mol)
1,C2-C3-C4-N5 -68°; C3-C4-N5-C6 108°; N5-C6-C7-P8 79°; C6-C7-P8-C9 67°; N5-C6-O11-C12 0°,0.00
2,C2-C3-C4-N5 177°; C3-C4-N5-C6 123°; N5-C6-C7-P8 92°; C6-C7-P8-C9 -51°; N5-C6-O11-C12 -1°,0.27
3,C2-C3-C4-N5 176°; C3-C4-N5-C6 118°; N5-C6-C7-P8 -76°; C6-C7-P8-C9 -169°; N5-C6-O11-C12 1°,0.34
4,C2-C3-C4-N5 -179°; C3-C4-N5-C6 -177°; N5-C6-C7-P8 84°; C6-C7-P8-C9 173°; N5-C6-O11-C12 -1°,0.42
5,C2-C3-C4-N5 -180°; C3-C4-N5-C6 -180°; N5-C6-C7-P8 99°; C6-C7-P8-C9 56°; N5-C6-O11-C12 0°,0.51

### C#CCC/N=C(/C[Si](C)(C)C)OC

conformer,shape,relative energy (kcal/mol)
1,C2-C3-C4-N5 -180°; C3-C4-N5-C6 -179°; N5-C6-C7-Si8 0°; C6-C7-Si8-C9 62°; N5-C6-O12-C13 180°,0.00
2,C2-C3-C4-N5 -68°; C3-C4-N5-C6 114°; N5-C6-C7-Si8 87°; C6-C7-Si8-C9 178°; N5-C6-O12-C13 165°,0.11
3,C2-C3-C4-N5 -63°; C3-C4-N5-C6 -180°; N5-C6-C7-Si8 7°; C6-C7-Si8-C9 -64°; N5-C6-O12-C13 -179°,0.13
4,C2-C3-C4-N5 179°; C3-C4-N5-C6 177°; N5-C6-C7-Si8 83°; C6-C7-Si8-C9 -65°; N5-C6-O12-C13 171°,0.41
5,C2-C3-C4-N5 176°; C3-C4-N5-C6 85°; N5-C6-C7-Si8 4°; C6-C7-Si8-C9 62°; N5-C6-O12-C13 175°,0.51